## Conformers of CCC[P@](C)[C@H]1N[C@H]2CCCC[C@@H]2CCS1 (computed, isolated molecules, atoms numbered as in the SMILES, hydrogens last, ±0.4 kJ/mol)

conformer	shape	relative energy (kJ/mol)
1	C1-C2-C3-P4 180°; C2-C3-P4-C5 -85°; C3-P4-C6-N7 49°; N7 on C8 equatorial; C14 on C13 equatorial	0.0
2	C1-C2-C3-P4 62°; C2-C3-P4-C5 163°; C3-P4-C6-N7 49°; N7 on C8 equatorial; C14 on C13 equatorial	0.8
3	C1-C2-C3-P4 179°; C2-C3-P4-C5 -157°; C3-P4-C6-N7 167°; N7 on C8 equatorial; C14 on C13 equatorial	2.1
4	C1-C2-C3-P4 -71°; C2-C3-P4-C5 -88°; C3-P4-C6-N7 49°; N7 on C8 equatorial; C14 on C13 equatorial	2.2
5	C1-C2-C3-P4 177°; C2-C3-P4-C5 23°; C3-P4-C6-N7 -70°; N7 on C8 equatorial; C14 on C13 equatorial	2.9